**Effects of one substituent, calculated (gas phase, 298.15 K, ±0.5 kcal/mol)**

Bond dissociation enthalpy:

substituent: molecule | product | bond dissociation enthalpy (kcal/mol)
tert-butyl: CSc1ccccc1C(C)(C)C | CSc1ccc[c]c1C(C)(C)C + [H] | 109.8
methylthio: CSc1ccccc1SC | CSc1[c]cccc1SC + [H] | 111.5
methoxy: COc1ccccc1SC | COc1[c]cccc1SC + [H] | 112.0
methyl: CSc1ccccc1C | CSc1ccc[c]c1C + [H] | 112.2
phenyl: CSc1ccccc1-c1ccccc1 | CSc1ccc[c]c1-c1ccccc1 + [H] | 112.5
acetamido: CSc1ccccc1NC(C)=O | CSc1ccc[c]c1NC(C)=O + [H] | 113.1
formyl: CSc1ccccc1C=O | CSc1ccc[c]c1C=O + [H] | 114.3
fluoro: CSc1ccccc1F | CSc1ccc[c]c1F + [H] | 114.9

Imine formation with methylamine with CN:

substituent: molecule | product | reaction enthalpy (kcal/mol)
methylsulfonyl: CS(=O)(=O)CC(=O)CN | CN=C(CN)CS(C)(=O)=O + O | -2.5
methoxycarbonyl: COC(=O)CC(=O)CN | CN=C(CN)CC(=O)OC + O | -0.9
vinyl: C=CCC(=O)CN | C=CCC(CN)=NC + O | -0.5
ethynyl: C#CCC(=O)CN | C#CCC(CN)=NC + O | -0.4
dimethylamino: CN(C)CC(=O)CN | CN=C(CN)CN(C)C + O | 0.0
methyl: CCC(=O)CN | CCC(CN)=NC + O | 0.8
hydroxy: NCC(=O)CO | CN=C(CN)CO + O | 0.9
tert-butyl: CC(C)(C)CC(=O)CN | CN=C(CN)CC(C)(C)C + O | 3.4